Enthalpies of isomers of C16H30N2O2 (calculated, isolated molecules, 298.15 K, ±0.3 kcal/mol):

| isomer | ΔH relative to the lowest isomer listed (kcal/mol) |
| --- | --- |
| CC(C)(C)[C@]12CCCCC[C@H]1[C@@]1(NN)CCO[C@@]1(C)O2 | 0.0 |
| CC(C)(C)[C@]12CCCCC[C@H]1[C@]1(NN)CCO[C@]1(C)O2 | 2.6 |
| CC(C)(C)[C@]12CCCCC[C@H]1[C@]1(NN)CCO[C@@]1(C)O2 | 32.5 |
| CC(C)(C)[C@]12CCCCC[C@@H]1[C@]1(NN)CCO[C@@]1(C)O2 | 52.3 |